Bonds broken and formed (calculated, gas phase, 298.15 K, bond dissociation enthalpies in kJ/mol, from a machine-learned potential, ±2 kJ/mol)

OB(O)CCC(Br)C(F)(F)F + Cl → FC(F)(F)C(Cl)Br + CCB(O)O
Broken: C-C in OB(O)CCC(Br)C(F)(F)F 377.7, Cl-H in Cl 431.1
Formed: C-Cl in FC(F)(F)C(Cl)Br 322.6, C-H in CCB(O)O 415.7
ΔH = 808.8 - 738.3 = 70.5 kJ/mol

COC(=O)CC(=O)ON=COc1ccccc1 + O → CO + O=C(O)CC(=O)ON=COc1ccccc1
Broken: C-O in COC(=O)CC(=O)ON=COc1ccccc1 369.5, O-H in O 496.4
Formed: C-O in CO 384.1, O-H in O=C(O)CC(=O)ON=COc1ccccc1 461.7
ΔH = 865.9 - 845.8 = 20.1 kJ/mol

CC(=O)COC(=O)C(O)CO + ClCl → CC(=O)COC(=O)C(O)Cl + OCCl
Broken: C-C in CC(=O)COC(=O)C(O)CO 314.9, Cl-Cl in ClCl 242.0
Formed: C-Cl in CC(=O)COC(=O)C(O)Cl 290.2, C-Cl in OCCl 348.1
ΔH = 556.9 - 638.3 = -81.4 kJ/mol

CC(C)(C)c1cccc(C(=O)NCCO)c1 + O → O=C(O)NCCO + CC(C)(C)c1ccccc1
Broken: C-C in CC(C)(C)c1cccc(C(=O)NCCO)c1 428.2, O-H in O 496.4
Formed: C-O in O=C(O)NCCO 458.5, C-H in CC(C)(C)c1ccccc1 469.8
ΔH = 924.6 - 928.3 = -3.7 kJ/mol

COC(=S)Cc1ccc(C)cc1 + F → CF + Cc1ccc(CC(O)=S)cc1
Broken: C-O in COC(=S)Cc1ccc(C)cc1 257.1, F-H in F 570.3
Formed: C-F in CF 461.5, O-H in Cc1ccc(CC(O)=S)cc1 346.6
ΔH = 827.4 - 808.1 = 19.3 kJ/mol

Nc1cccc(NCc2ccccc2)c1 + O → Nc1cccc(NCO)c1 + c1ccccc1
Broken: C-C in Nc1cccc(NCc2ccccc2)c1 393.2, O-H in O 496.4
Formed: C-O in Nc1cccc(NCO)c1 376.6, C-H in c1ccccc1 471.0
ΔH = 889.6 - 847.6 = 42.0 kJ/mol